## Computed conformers (isolated molecules, atoms numbered as in the SMILES, hydrogens last, from a machine-learned potential, ±0.1 kcal/mol)

### CC(=O)C[C@H](C)N1CNC[C@@H](C)C1

conformer,shape,energy above the lowest (kcal/mol)
1,C1-C2-C4-C5 -115°; C2-C4-C5-C6 -174°; C4-C5-N7-C8 77°; C5 on N7 equatorial; C12 on C11 equatorial,0.00
2,C1-C2-C4-C5 162°; C2-C4-C5-C6 -72°; C4-C5-N7-C8 -74°; C5 on N7 equatorial; C12 on C11 equatorial,0.48
3,C1-C2-C4-C5 -160°; C2-C4-C5-C6 -147°; C4-C5-N7-C8 -177°; C5 on N7 equatorial; C12 on C11 equatorial,1.56
4,C1-C2-C4-C5 -82°; C2-C4-C5-C6 -67°; C4-C5-N7-C8 72°; C5 on N7 equatorial; C12 on C11 equatorial,1.66
5,C1-C2-C4-C5 98°; C2-C4-C5-C6 66°; C4-C5-N7-C8 -73°; C5 on N7 equatorial; C12 on C11 axial,2.54

### CC(=O)C[C@H](C)c1[nH]ccc1N(C)[C@H]1OCC[C@H]1O

conformer,shape,energy above the lowest (kcal/mol)
1,C1-C2-C4-C5 -178°; C2-C4-C5-C6 61°; C4-C5-C7-N8 72°; C10-C11-N12-C13 69°; C11-N12-C14-O15 173°; hydrogen bond N8-H···O3 2.03 Å,0.00
2,C1-C2-C4-C5 -155°; C2-C4-C5-C6 -171°; C4-C5-C7-N8 -105°; C10-C11-N12-C13 -61°; C11-N12-C14-O15 51°,1.13
3,C1-C2-C4-C5 -170°; C2-C4-C5-C6 59°; C4-C5-C7-N8 70°; C10-C11-N12-C13 37°; C11-N12-C14-O15 106°; hydrogen bond N8-H···O3 2.05 Å,2.45
4,C1-C2-C4-C5 -167°; C2-C4-C5-C6 -163°; C4-C5-C7-N8 -84°; C10-C11-N12-C13 90°; C11-N12-C14-O15 176°; hydrogen bond N8-H···O3 2.18 Å,2.91
5,C1-C2-C4-C5 179°; C2-C4-C5-C6 61°; C4-C5-C7-N8 73°; C10-C11-N12-C13 102°; C11-N12-C14-O15 29°; hydrogen bond N8-H···O3 2.06 Å,3.33

### CC(=O)C[C@H](C)c1[nH]ccc1N(C)[C@H]1OCC[C@@H]1O

conformer,shape,energy above the lowest (kcal/mol)
1,C1-C2-C4-C5 35°; C2-C4-C5-C6 -179°; C4-C5-C7-N8 -158°; C10-C11-N12-C13 -88°; C11-N12-C14-O15 -71°; hydrogen bond O19-H···O3 1.94 Å,0.00
2,C1-C2-C4-C5 -101°; C2-C4-C5-C6 -175°; C4-C5-C7-N8 65°; C10-C11-N12-C13 -67°; C11-N12-C14-O15 -62°,0.94
3,C1-C2-C4-C5 -162°; C2-C4-C5-C6 -169°; C4-C5-C7-N8 -118°; C10-C11-N12-C13 64°; C11-N12-C14-O15 77°,2.59
4,C1-C2-C4-C5 -167°; C2-C4-C5-C6 -165°; C4-C5-C7-N8 -87°; C10-C11-N12-C13 80°; C11-N12-C14-O15 -178°; hydrogen bond N8-H···O3 2.22 Å,2.74
5,C1-C2-C4-C5 -59°; C2-C4-C5-C6 -59°; C4-C5-C7-N8 70°; C10-C11-N12-C13 -55°; C11-N12-C14-O15 -63°,3.02

### CC(=O)C[C@H](C)c1[nH]ccc1N(C)[C@@H]1OCC[C@@H]1O

conformer,shape,energy above the lowest (kcal/mol)
1,C1-C2-C4-C5 -162°; C2-C4-C5-C6 55°; C4-C5-C7-N8 63°; C10-C11-N12-C13 -72°; C11-N12-C14-O15 -172°; hydrogen bond N8-H···O3 1.98 Å,0.00
2,C1-C2-C4-C5 -161°; C2-C4-C5-C6 -170°; C4-C5-C7-N8 -94°; C10-C11-N12-C13 -79°; C11-N12-C14-O15 -176°,1.80
3,C1-C2-C4-C5 -161°; C2-C4-C5-C6 -176°; C4-C5-C7-N8 -166°; C10-C11-N12-C13 -94°; C11-N12-C14-O15 175°; hydrogen bond O19-H···O3 2.06 Å,2.44
4,C1-C2-C4-C5 169°; C2-C4-C5-C6 -74°; C4-C5-C7-N8 -154°; C10-C11-N12-C13 -84°; C11-N12-C14-O15 -87°,3.41
5,C1-C2-C4-C5 52°; C2-C4-C5-C6 176°; C4-C5-C7-N8 -123°; C10-C11-N12-C13 -60°; C11-N12-C14-O15 -86°,3.49

### CC(=O)C[C@H](C)c1cccc(C(N)=O)c1B(O)O

conformer,shape,energy above the lowest (kcal/mol)
1,C1-C2-C4-C5 -166°; C2-C4-C5-C6 -177°; C4-C5-C7-C8 57°; C10-C11-C12-N13 -3°; C11-C12-N13-H31 -16°; hydrogen bond O17-H···O3 2.00 Å,0.00
2,C1-C2-C4-C5 -119°; C2-C4-C5-C6 -176°; C4-C5-C7-C8 -108°; C10-C11-C12-N13 1°; C11-C12-N13-H31 176°,0.87
3,C1-C2-C4-C5 74°; C2-C4-C5-C6 171°; C4-C5-C7-C8 -122°; C10-C11-C12-N13 9°; C11-C12-N13-H31 171°; hydrogen bond O18-H···O3 1.94 Å,1.36
4,C1-C2-C4-C5 168°; C2-C4-C5-C6 -74°; C4-C5-C7-C8 -135°; C10-C11-C12-N13 -1°; C11-C12-N13-H31 -9°,1.79
5,C1-C2-C4-C5 -61°; C2-C4-C5-C6 -62°; C4-C5-C7-C8 92°; C10-C11-C12-N13 0°; C11-C12-N13-H31 0°,2.72

### CC(=O)C[C@H](C)c1nccc2ccccc12

conformer,shape,energy above the lowest (kcal/mol)
1,C1-C2-C4-C5 -151°; C2-C4-C5-C6 -177°; C4-C5-C7-N8 22°,0.00
2,C1-C2-C4-C5 171°; C2-C4-C5-C6 -72°; C4-C5-C7-N8 26°,0.94
3,C1-C2-C4-C5 -114°; C2-C4-C5-C6 -174°; C4-C5-C7-N8 70°,1.25
4,C1-C2-C4-C5 161°; C2-C4-C5-C6 -75°; C4-C5-C7-N8 100°,1.39